Geometry and vibrations of O=C[C@@H]1CC[C@@H](B(O)O)CC1, C7H13BO3, calculated (gas phase, Å, at the energy minimum):

24
C7H13BO3
O -1.5321 -1.6268 -3.2679
C -1.3732 -2.0099 -2.1341
C -1.0207 -1.1267 -0.9692
C -0.9188 0.3401 -1.3545
C -0.5347 1.1939 -0.1503
C 0.7624 0.7136 0.5066
B 1.2252 1.5820 1.7417
O 0.6068 2.7326 2.1471
O 2.3091 1.1672 2.4552
C 0.6503 -0.7715 0.8798
C 0.2773 -1.6263 -0.3255
H -1.4679 -3.0860 -1.8913
H -1.8241 -1.2603 -0.2314
H -0.1616 0.4442 -2.1354
H -1.8598 0.6778 -1.7890
H -0.4393 2.2359 -0.4689
H -1.3480 1.1571 0.5846
H 1.5627 0.7930 -0.2426
H -0.1506 2.9586 1.6069
H 2.5114 1.7690 3.1750
H -0.1175 -0.8920 1.6519
H 1.5885 -1.1170 1.3128
H 0.1744 -2.6741 -0.0347
H 1.0804 -1.5742 -1.0670

Frequencies (harmonic, cm-1): 29, 56, 94, 133, 186, 224, 247, 274, 338, 390, 428, 440, 458, 520, 539, 584, 651, 700, 776, 801, 814, 898, 911, 942, 956, 995, 1020, 1036, 1053, 1068, 1076, 1123, 1128, 1175, 1220, 1247, 1267, 1301, 1304, 1324, 1341, 1366, 1375, 1376, 1401, 1407, 1426, 1432, 1486, 1492, 1497, 1506, 1777, 2904, 2979, 2985, 2994, 3011, 3020, 3036, 3050, 3070, 3093, 3094, 3852, 3883
Zero-point energy: 128.1 kcal/mol
Entropy at 298.15 K (vibrations below 60 cm^-1 counted as 60): 433.7 J/(mol K)
Rotational constants (GHz): 2.857, 0.523, 0.463